Isomers, computed (gas phase, 298.15 K, from a machine-learned potential, ±0.012 eV)

C9H8F2OS

| isomer | ΔH relative to the lowest isomer listed (eV) |
| --- | --- |
| O=C(/C=C/C(F)F)Cc1cccs1 | 0.000 |
| O=C(/C=C\C(F)F)Cc1cccs1 | 0.070 |

C9H18O2Si

| isomer | ΔH relative to the lowest isomer listed (eV) |
| --- | --- |
| CC(=O)C/C=C\[C@H](O)[Si](C)(C)C | 0.000 |
| CC(=O)C/C=C/[C@H](O)[Si](C)(C)C | 0.038 |

C3H4BrFO2

| isomer | ΔH relative to the lowest isomer listed (eV) |
| --- | --- |
| O=C(O)C[C@H](F)Br | 0.000 |
| O=C(O)[C@H](Br)CF | 0.163 |
| O=C(O)[C@H](F)CBr | 0.169 |

C7H12O3Si

| isomer | ΔH relative to the lowest isomer listed (eV) |
| --- | --- |
| C=C[C@H]([SiH3])OC/C=C/C(=O)O | 0.000 |
| C=C[C@H]([SiH3])OC/C=C\C(=O)O | 0.053 |

C12H23N4O4P

| isomer | ΔH relative to the lowest isomer listed (eV) |
| --- | --- |
| CP(C)N1CN[C@]2(OCCN)C[C@@H](C(N)=O)C[C@]12C(=O)O | 0.000 |
| CP(C)N1CN[C@]2(OCCN)C[C@H](C(N)=O)C[C@]12C(=O)O | 0.035 |
| CP(C)N1CN[C@]2(OCCN)C[C@H](C(N)=O)C[C@@]12C(=O)O | 0.630 |
| CP(C)N1CN[C@]2(OCCN)C[C@@H](C(N)=O)C[C@@]12C(=O)O | 0.669 |

C6H12O2

| isomer | ΔH relative to the lowest isomer listed (eV) |
| --- | --- |
| CCCOC(=O)CC | 0.000 |
| C[C@H]1CO[C@@H](CO)C1 | 0.808 |
| COCC[C@H](C)C=O | 1.205 |